Computed reaction enthalpies from bond strengths (isolated molecules, 298.15 K, bond dissociation enthalpies in kJ/mol, ±2 kJ/mol)

CN(C)COc1ccco1 + ClCl (chlorine) -> CN(C)COc1ccc(Cl)o1 + Cl (hydrogen chloride): ΔH -109 kJ/mol
  broken: C-H in CN(C)COc1ccco1 504, Cl-Cl in ClCl (chlorine) 242
  formed: C-Cl in CN(C)COc1ccc(Cl)o1 424, H-Cl in Cl (hydrogen chloride) 431

NC(=O)c1cnc([N+](=O)[O-])cn1 + O (water) -> NO (hydroxylamine) + O=Cc1cnc([N+](=O)[O-])cn1: ΔH 282 kJ/mol
  broken: N-C in NC(=O)c1cnc([N+](=O)[O-])cn1 444, O-H in O (water) 496
  formed: N-O in NO (hydroxylamine) 266, C-H in O=Cc1cnc([N+](=O)[O-])cn1 392